Bond lengths and angles (computed, gas phase, atoms numbered as in the SMILES, hydrogens last)

**c1ccc(CCC[C@@]23CCCCC[C@H]2CCC3)cc1**

bond,length (Å)
C1:C2,1.392
C2:C3,1.390
C3:C4,1.397
C4-C5,1.505
C5-C6,1.533
C6-C7,1.525
C7-C8,1.538
C8-C9,1.535
C9-C10,1.525
C10-C11,1.529
C11-C12,1.528
C12-C13,1.539
C13-C14,1.526
C14-C15,1.535
C15-C16,1.539
C16-C17,1.542
C4:C18,1.393
C18:C19,1.392
C19:C1,1.389
C14-C8,1.545
C17-C8,1.545

angle,value (degrees)
C2-C1-C19,119.5
C1-C2-C3,120.1
C2-C3-C4,120.9
C3-C4-C5,120.4
C3-C4-C18,118.3
C5-C4-C18,121.2
C4-C5-C6,112.7
C5-C6-C7,111.9
C6-C7-C8,117.9
C7-C8-C9,108.9
C7-C8-C14,114.9
C7-C8-C17,111.0
C9-C8-C14,111.0
C9-C8-C17,108.4

**COC(=O)[C@@H](CF)N=O**

bond,length (Å)
C1-O2,1.436
O2-C3,1.332
C3=O4,1.203
C3-C5,1.515
C5-C6,1.510
C6-F7,1.382
C5-N8,1.505
N8=O9,1.200

angle,value (degrees)
C1-O2-C3,114.7
O2-C3-O4,125.0
O2-C3-C5,110.4
O4-C3-C5,124.6
C3-C5-C6,110.4
C3-C5-N8,107.4
C6-C5-N8,107.8
C5-C6-F7,108.4
C5-N8-O9,113.2

**N#C[C@@]12C[C@H](S(N)(=O)=O)C[C@@H]1CCCCCN2**

bond,length (Å)
N1#C2,1.158
C2-C3,1.488
C3-C4,1.536
C4-C5,1.533
C5-S6,1.773
S6-N7,1.646
S6=O8,1.429
S6=O9,1.430
C5-C10,1.543
C10-C11,1.541
C11-C12,1.535
C12-C13,1.528
C13-C14,1.528
C14-C15,1.534
C15-C16,1.524
C16-N17,1.461
C11-C3,1.554
N17-C3,1.447

angle,value (degrees)
N1-C2-C3,178.7
C2-C3-C4,108.6
C2-C3-C11,108.0
C2-C3-N17,112.1
C4-C3-C11,102.6
C4-C3-N17,109.5
C11-C3-N17,115.4
C3-C4-C5,104.6
C4-C5-S6,109.4
C4-C5-C10,106.1
S6-C5-C10,113.5
C5-S6-N7,102.7
C5-S6-O8,107.2
C5-S6-O9,108.5

**C[C@@H]1C[C@@H](OC(=O)n2ccnn2)CCS1**

bond,length (Å)
C1-C2,1.519
C2-C3,1.523
C3-C4,1.516
C4-O5,1.459
O5-C6,1.315
C6=O7,1.200
C6-N8,1.414
N8:C9,1.361
C9:C10,1.361
C10:N11,1.372
N11:N12,1.290
C4-C13,1.519
C13-C14,1.521
C14-S15,1.806
S15-C2,1.815
N12:N8,1.361

angle,value (degrees)
C1-C2-C3,111.2
C1-C2-S15,108.1
C3-C2-S15,110.9
C2-C3-C4,114.2
C3-C4-O5,105.3
C3-C4-C13,114.4
O5-C4-C13,109.1
C4-O5-C6,115.8
O5-C6-O7,128.3
O5-C6-N8,110.6
O7-C6-N8,121.1
C6-N8-C9,125.5
C6-N8-N12,123.7
C9-N8-N12,110.8

**C[C@@H]1C[C@H](OC(=O)n2ccnn2)CCS1**

bond,length (Å)
C1-C2,1.520
C2-C3,1.524
C3-C4,1.517
C4-O5,1.453
O5-C6,1.316
C6=O7,1.201
C6-N8,1.413
N8:C9,1.361
C9:C10,1.361
C10:N11,1.372
N11:N12,1.289
C4-C13,1.513
C13-C14,1.522
C14-S15,1.806
S15-C2,1.814
N12:N8,1.361

angle,value (degrees)
C1-C2-C3,111.3
C1-C2-S15,108.0
C3-C2-S15,111.2
C2-C3-C4,112.2
C3-C4-O5,109.2
C3-C4-C13,113.7
O5-C4-C13,105.6
C4-O5-C6,115.6
O5-C6-O7,128.1
O5-C6-N8,110.8
O7-C6-N8,121.0
C6-N8-C9,125.4
C6-N8-N12,123.8
C9-N8-N12,110.8